# Conformers of CN(C[Si](C)(C)C)[C@H]1CC[C@@](N)(OC(F)(F)F)CCN1, computed (gas phase, atoms numbered as in the SMILES, hydrogens last, ±0.1 kcal/mol)

conformer: shape | ΔE (kcal/mol)
1: C1-N2-C3-Si4 176°; N2-C3-Si4-C5 82°; C1-N2-C8-C9 -60°; C10-C11-N12-H40 175°; C10-C11-O13-C14 167° | 0.00
2: C1-N2-C3-Si4 89°; N2-C3-Si4-C5 62°; C1-N2-C8-C9 73°; C10-C11-N12-H40 52°; C10-C11-O13-C14 49° | 1.27
3: C1-N2-C3-Si4 -87°; N2-C3-Si4-C5 60°; C1-N2-C8-C9 50°; C10-C11-N12-H40 63°; C10-C11-O13-C14 48° | 1.77
4: C1-N2-C3-Si4 173°; N2-C3-Si4-C5 -160°; C1-N2-C8-C9 -71°; C10-C11-N12-H40 58°; C10-C11-O13-C14 -46° | 2.83
5: C1-N2-C3-Si4 90°; N2-C3-Si4-C5 66°; C1-N2-C8-C9 -71°; C10-C11-N12-H40 58°; C10-C11-O13-C14 -45° | 3.71